Molecules heated until they break, 1.5 ps at each temperature, calculated:

| SMILES | first breaks at (K) | bonds broken | pieces |
| --- | --- | --- | --- |
| O=C(OC1CCCCC1)[SiH2]C12c3ccccc3C([SiH2]C(=O)OC3CCCCC3)(c3ccccc31)c1ccccc12 | 3200 | C–O | C28H27O3Si2 and C6H11O |
| CSSC(C)(C)C12CC(C(C)(C)Br)(C1)C2 | 3200 | Br–C and 2 C–C | C12H21S2 and Br |
| OOc1cc2ccc3c(C(F)(F)F)cc(NP)c4ccc(c1C=CS)c2c43 | 1800 | O–O | C19H12F3NOPS and HO |
| CC(C)(BC1CC12CC2BC(C)(C)PC=O)PC=O | 3200 | 3 C–C and C–P | C7H12BOP and C6H12BOP |
| N#CNC(=O)N=N[PH]1=N[PH](N=NC(=O)NC#N)=N[PH](N=NC(=O)NC#N)=N1 | 2500 | 4 C–N and 2 N–P | C2H4N7OP3, 2 CHN2, 2 N2 (nitrogen) and 2 CO (carbon monoxide) |
| FC(F)([SiH3])B1NBNBN1C(F)(F)[SiH3] | 4000 | B–N, 2 C–F, C–Si and Si–H | C2H8B3F3N3Si and SiH2F |
| ONC1CC12CC2C#CF | 2500 | 2 C–C and N–O | C7H7FN and HO |
| NC(=O)B1NBNBN1C(N)=O | 3200 | B–C, B–N, C=O and 2 N–H | CH5B3N4O and CH3NO |
| O=[N+]([O-])COOC12CC3(OOC[N+](=O)[O-])CC(OOC[N+](=O)[O-])(C1)CC(OOC[N+](=O)[O-])(C2)C3 | 2500 | 5 C–C, 3 C–N and 3 O–O | C8H10NO6, C2H4, 3 CH2O, 3 NO2 and CO |
| O=C(O)[SiH2][Si]1(c2ccc(-c3ccc(P)cc3)cc2)O[SiH2]O[SiH](C(=O)N[N+](=O)[O-])O1 | 3200 | C–O, 2 C–Si and N–N | C12H16O4PSi4, CHNO, NO2 and CO (carbon monoxide) |
| [N-]=[N+]=NC#COC(=O)[SiH]1O[SiH](C(=O)OC#CN=[N+]=[N-])O[Si](C(=O)OC#CN=[N+]=[N-])(C(=O)OC#CN=[N+]=[N-])O1 | 1800 | 3 C–O, 3 C–Si, 2 C≡C and 3 N=N | C4H2N4O5Si3, C2NO, 5 CO, 3 N2 and CN |
| CC(C)N1BN(SSC(C)(C)C(=O)OBr)BN(C=CO)B1NN[SiH2]c1ccccc1 | 3200 | Br–O, C–C and S–S | C11H21B3N5OSSi, C3H6S, CO2 and Br |
| N#Cc1ccc(Bc2ccc3c(c2)C2(Bc4ccc(C#N)cc4)c4ccccc4C3c3ccccc32)cc1 | none up to 4000 | none | C34H22B2N2 |
| C1C2CC3CC1CC(OC1CC14CC4OC14CC5CC(CC(C5)C1)C4)(C2)C3 | 3200 | 2 C–C, C–H and C–O | C15H20O and C10H16O |
| [N-]=[N+]=NPOC(=O)C12CC(C#CPC(=O)OC34CC5CC(CC(C5)C3)C4)(C1)C2 | 3200 | 2 C–C, N=N, O–P and P–H | C19H23O4P, N2 and PN |
| [N-]=[N+]=Nc1ccc(C23CC(c4ccc(N=[N+]=[N-])cc4)(C2)C3)cc1 | 3200 | 2 C–C and 2 N=N | C17H14N2 and 2 N2 (nitrogen) |
| N#C[PH]1=NP(C#N)(C#N)=NP(C#N)(C#N)=N1 | none up to 4000 | none | C5HN8P3 |
| O=[N+]([O-])SSNSSC1CC(SSNSS[N+](=O)[O-])C1SSNSS[N+](=O)[O-] | 1800 | 3 N–S | C4H8N3S12 and 3 NO2 |
| O=C(O)NN[SiH](O[N+](=O)[O-])C12CC(/C=C/S)(C1)C2 | 2500 | N–O and Si–H | C8H13N2O3SSi and NO2 |
| O=C(C[SiH](CC(=O)NO)[Si](CC(=O)NO)(CC(=O)NO)CC(=O)NO)NO | 3200 | N–O and O–H | C10H20N5O9Si2 and HO |

* * *

SMILES                                                                            first breaks at (K)  bonds broken                             pieces
FC(F)(F)C#COC12CC3CC(OC#CC(F)(F)F)(C1)CC(OC#CC(F)(F)F)(C3)C2                      2500                 C–O                                      C16H13F6O2 and C3F3O
CC(C)(C(=O)NC(F)(F)F)C1COCCOC(C(C)(C)C(=O)NC(F)(F)F)CO1                           2500                 C–C                                      C15H21F6N2O5 and CH3
O=C(Cl)/C=C/NNC1C(NN/C=C/C(=O)Cl)C(NN/C=C/C(=O)Cl)C1NN/C=C/C(=O)Cl                3200                 2 C–C, 3 C–Cl, 3 C–H, 2 N–H and 2 N–N    C9H10ClN5O2, C3H3NO, C3H2NO, CH2N and 3 HCl
C(#Cc1ccccc1)SC12C3C4C1C1(SC#Cc5ccccc5)C2C3C41SC#Cc1ccccc1                        4000                 6 C–C                                    C22H14S2 and C10H6S
FOOCC[PH]1=N[PH](N=NC(F)(F)F)=N[PH2]=N1                                           2500                 C–N and N–P                              C2H8FN3O2P3, CF3 and N2
OSC(F)(F)c1c(OO/N=N/C(F)(F)F)sc(-c2ccccc2)c1[SiH2]C12CC(P)(C1)C2                  1000                 O–O                                      C16H16F2O2PS2Si and CF3N2O
COCNNN1BN(C(=O)O)BN(C(=O)OOOC(N)=O)B1                                             2500                 C–N and O–O                              C4H11B3N5O6, CO2 (carbon dioxide) and H2N
O=C(ONO)C(F)(F)C=CNC=CC(F)(F)C(=O)ONO                                             2500                 C–C and N–O                              C7H7F4N2O3, H2NO and CO2
N#COC(=O)NC(=O)P[SiH2][SiH2]NNC#C/N=N/C12CC3CC(CC(C3)C1)C2                        2500                 C–C, 3 C–N, C–O, C–P, N–N, N–Si and P–H  C10H15, CH5N2OPSi2, C2H2N, CHNO, CO (carbon monoxide) and N2
C1CCC(NSS[SiH2]C2C([SiH2]SSNC3CCCCC3)C([SiH2]SSNC3CCCCC3)C2[SiH2]SSNC2CCCCC2)CC1  2500                 N–S                                      C22H48N3S8Si4 and C6H12N
O=CC#Cc1ccsc1C#CC=O                                                               none up to 4000      none                                     C10H4O2S
O=CC#CC(F)(F)S(=O)(=O)C(F)(F)C#CC=O                                               2500                 2 C–S                                    2 C4HF2O and SO2